**Conformers (computed, gas phase, atoms numbered as in the SMILES, hydrogens last, ±0.1 kcal/mol)**

COC(=O)[C@](S)([P@@](C)c1nnc(C#N)[nH]1)C(C)(CC#N)CC#N:

conformer	shape	relative energy (kcal/mol)
1	C1-O2-C3-O4 0°; O2-C3-C5-S6 166°; C3-C5-S6-H27 -155°; C3-C5-P7-C8 63°; C5-P7-C9-N10 -71°; hydrogen bond N15-H···N23 2.01 Å	0.00
2	C1-O2-C3-O4 -2°; O2-C3-C5-S6 -45°; C3-C5-S6-H27 -141°; C3-C5-P7-C8 63°; C5-P7-C9-N10 -59°; hydrogen bond N15-H···N20 2.28 Å	2.48
3	C1-O2-C3-O4 6°; O2-C3-C5-S6 174°; C3-C5-S6-H27 24°; C3-C5-P7-C8 -68°; C5-P7-C9-N10 -104°	2.51
4	C1-O2-C3-O4 3°; O2-C3-C5-S6 -40°; C3-C5-S6-H27 45°; C3-C5-P7-C8 53°; C5-P7-C9-N10 104°	3.23
5	C1-O2-C3-O4 1°; O2-C3-C5-S6 149°; C3-C5-S6-H27 -168°; C3-C5-P7-C8 -66°; C5-P7-C9-N10 -129°	3.99

N#CCCC(=N)OCOC(F)(F)F:

conformer	shape	relative energy (kcal/mol)
1	C2-C3-C4-C5 66°; C3-C4-C5-N6 -110°; C4-C5-O7-C8 -171°; C5-O7-C8-O9 79°; O7-C8-O9-C10 77°	0.00
2	C2-C3-C4-C5 -63°; C3-C4-C5-N6 116°; C4-C5-O7-C8 176°; C5-O7-C8-O9 -179°; O7-C8-O9-C10 89°	0.43
3	C2-C3-C4-C5 179°; C3-C4-C5-N6 -123°; C4-C5-O7-C8 -178°; C5-O7-C8-O9 179°; O7-C8-O9-C10 -89°	0.56
4	C2-C3-C4-C5 179°; C3-C4-C5-N6 -125°; C4-C5-O7-C8 180°; C5-O7-C8-O9 177°; O7-C8-O9-C10 93°	0.81

CP(C)N1C[C@H](CN)c2ncc(F)nc21:

conformer	shape	relative energy (kcal/mol)
1	C1-P2-N4-C5 -140°; C5-C6-C7-N8 -62°; C6-C7-N8-H27 168°	0.00
2	C1-P2-N4-C5 -142°; C5-C6-C7-N8 172°; C6-C7-N8-H27 178°	0.36
3	C1-P2-N4-C5 -138°; C5-C6-C7-N8 -64°; C6-C7-N8-H27 59°	1.28
4	C1-P2-N4-C5 -142°; C5-C6-C7-N8 66°; C6-C7-N8-H27 171°	1.53
5	C1-P2-N4-C5 117°; C5-C6-C7-N8 63°; C6-C7-N8-H27 58°	1.85

NCC[C@H](O)CCO:

conformer	shape	relative energy (kcal/mol)
1	H9-N1-C2-C3 -72°; N1-C2-C3-C4 -61°; C2-C3-C4-O5 66°; C3-C4-O5-H16 -43°; C3-C4-C6-C7 -174°; hydrogen bond O5-H···N1 1.94 Å; hydrogen bond O8-H···O5 1.96 Å	0.00
2	H9-N1-C2-C3 -177°; N1-C2-C3-C4 82°; C2-C3-C4-O5 -56°; C3-C4-O5-H16 -165°; C3-C4-C6-C7 -169°; hydrogen bond N1-H···O5 2.17 Å; hydrogen bond O5-H···O8 1.94 Å	3.14
3	H9-N1-C2-C3 66°; N1-C2-C3-C4 -57°; C2-C3-C4-O5 -51°; C3-C4-O5-H16 -165°; C3-C4-C6-C7 -169°; hydrogen bond O5-H···O8 1.96 Å	3.26
4	H9-N1-C2-C3 -177°; N1-C2-C3-C4 57°; C2-C3-C4-O5 -179°; C3-C4-O5-H16 63°; C3-C4-C6-C7 177°; hydrogen bond O8-H···O5 1.98 Å	3.98

CN(C)C[C@H](S)CN:

conformer	shape	relative energy (kcal/mol)
1	C1-N2-C4-C5 -67°; N2-C4-C5-S6 -56°; C4-C5-S6-H18 30°; C4-C5-C7-N8 179°; C5-C7-N8-H21 54°	0.00
2	C1-N2-C4-C5 70°; N2-C4-C5-S6 -178°; C4-C5-S6-H18 -63°; C4-C5-C7-N8 -74°; C5-C7-N8-H21 69°; hydrogen bond N8-H···N2 2.27 Å	0.17
3	C1-N2-C4-C5 169°; N2-C4-C5-S6 -57°; C4-C5-S6-H18 33°; C4-C5-C7-N8 -68°; C5-C7-N8-H21 170°	0.66
4	C1-N2-C4-C5 -161°; N2-C4-C5-S6 -170°; C4-C5-S6-H18 -163°; C4-C5-C7-N8 -176°; C5-C7-N8-H21 -169°	0.98
5	C1-N2-C4-C5 -127°; N2-C4-C5-S6 62°; C4-C5-S6-H18 -54°; C4-C5-C7-N8 -60°; C5-C7-N8-H21 -70°	1.40

Nc1cnccc1NOCCO:

conformer	shape	relative energy (kcal/mol)
1	H13-N1-C2-C3 -128°; C6-C7-N8-O9 -22°; C7-N8-O9-C10 110°; N8-O9-C10-C11 -174°; O9-C10-C11-O12 63°	0.00
2	H13-N1-C2-C3 -12°; C6-C7-N8-O9 144°; C7-N8-O9-C10 150°; N8-O9-C10-C11 -63°; O9-C10-C11-O12 -63°; hydrogen bond N1-H···O9 2.14 Å	0.18
3	H13-N1-C2-C3 131°; C6-C7-N8-O9 18°; C7-N8-O9-C10 -117°; N8-O9-C10-C11 -75°; O9-C10-C11-O12 -59°	0.41
4	H13-N1-C2-C3 6°; C6-C7-N8-O9 18°; C7-N8-O9-C10 -107°; N8-O9-C10-C11 -66°; O9-C10-C11-O12 77°	0.58
5	H13-N1-C2-C3 -131°; C6-C7-N8-O9 -18°; C7-N8-O9-C10 108°; N8-O9-C10-C11 -168°; O9-C10-C11-O12 73°	1.38